# Enthalpies of homolysis (calculated, isolated molecules, 298.15 K, ±0.5 kcal/mol)

## NCC(C=O)CCC(=O)O

| bond | radicals formed | enthalpy of homolysis (kcal/mol) |
| --- | --- | --- |
| C-N | [NH2] + [CH2]C(C=O)CCC(=O)O | 87.1 |
| C-C | [CH2]N + O=C[CH]CCC(=O)O | 73.2 |
| C-C | NC[CH]CCC(=O)O + [CH]=O | 83.8 |
| C-C | NC[CH]C=O + [CH2]CC(=O)O | 81.3 |
| C-C | [CH2]C(C=O)CN + [CH2]C(=O)O | 86.2 |
| C-C | [CH2]CC(C=O)CN + O=[C]O | 93.8 |
| C-O | NCC(C=O)CC[C]=O + [OH] | 109.7 |
| N-H | [NH]CC(C=O)CCC(=O)O + [H] | 100.7 |
| C-H | N[CH]C(C=O)CCC(=O)O + [H] | 92.8 |
| C-H | NC[C](C=O)CCC(=O)O + [H] | 87.8 |
| C-H | NCC([C]=O)CCC(=O)O + [H] | 89.8 |
| C-H | NCC([CH]CC(=O)O)C=O + [H] | 97.7 |
| C-H | NCC(C=O)C[CH]C(=O)O + [H] | 93.1 |
| O-H | NCC(C=O)CCC([O])=O + [H] | 109.9 |

## NCC(C=O)CS

| bond | radicals formed | enthalpy of homolysis (kcal/mol) |
| --- | --- | --- |
| C-N | [NH2] + [CH2]C(C=O)CS | 86.1 |
| C-C | [CH2]N + O=C[CH]CS | 72.5 |
| C-C | NC[CH]CS + [CH]=O | 81.6 |
| C-C | NC[CH]C=O + [CH2]S | 74.9 |
| C-S | [CH2]C(C=O)CN + [SH] | 74.5 |
| N-H | [NH]CC(C=O)CS + [H] | 101.0 |
| C-H | N[CH]C(C=O)CS + [H] | 92.5 |
| C-H | NC[C](C=O)CS + [H] | 88.1 |
| C-H | NCC([C]=O)CS + [H] | 89.5 |
| C-H | NCC([CH]S)C=O + [H] | 93.4 |
| S-H | NCC(C=O)C[S] + [H] | 87.1 |

## NCC(Cl)C=O

| bond | radicals formed | enthalpy of homolysis (kcal/mol) |
| --- | --- | --- |
| C-N | [NH2] + [CH2]C(Cl)C=O | 86.9 |
| C-C | [CH2]N + O=C[CH]Cl | 73.5 |
| C-Cl | NC[CH]C=O + [Cl] | 75.3 |
| C-C | NC[CH]Cl + [CH]=O | 80.1 |
| N-H | [NH]CC(Cl)C=O + [H] | 101.9 |
| C-H | N[CH]C(Cl)C=O + [H] | 89.8 |
| C-H | NC[C](Cl)C=O + [H] | 87.1 |
| C-H | NCC(Cl)[C]=O + [H] | 90.1 |

## Nc1ccc(CC([SiH3])C=O)cc1

| bond | radicals formed | enthalpy of homolysis (kcal/mol) |
| --- | --- | --- |
| C-N | [NH2] + O=CC([SiH3])Cc1cc[c]cc1 | 104.0 |
| C-C | Nc1cc[c]cc1 + [CH2]C([SiH3])C=O | 101.4 |
| C-C | [CH2]c1ccc(N)cc1 + O=C[CH][SiH3] | 68.3 |
| C-Si | Nc1ccc(C[CH]C=O)cc1 + [SiH3] | 75.8 |
| C-C | Nc1ccc(C[CH][SiH3])cc1 + [CH]=O | 81.7 |
| N-H | [NH]c1ccc(CC([SiH3])C=O)cc1 + [H] | 90.3 |
| C-H | Nc1[c]cc(CC([SiH3])C=O)cc1 + [H] | 113.0 |
| C-H | Nc1c[c]c(CC([SiH3])C=O)cc1 + [H] | 112.1 |
| C-H | Nc1ccc([CH]C([SiH3])C=O)cc1 + [H] | 85.9 |
| C-H | Nc1ccc(C[C]([SiH3])C=O)cc1 + [H] | 89.1 |
| Si-H | Nc1ccc(CC([SiH2])C=O)cc1 + [H] | 92.0 |
| C-H | Nc1ccc(CC([SiH3])[C]=O)cc1 + [H] | 88.9 |

## Nc1ccc(CCC=O)cc1

| bond | radicals formed | enthalpy of homolysis (kcal/mol) |
| --- | --- | --- |
| C-N | [NH2] + O=CCCc1cc[c]cc1 | 104.0 |
| C-C | Nc1cc[c]cc1 + [CH2]CC=O | 103.3 |
| C-C | [CH2]c1ccc(N)cc1 + [CH2]C=O | 69.9 |
| C-C | [CH2]Cc1ccc(N)cc1 + [CH]=O | 84.2 |
| N-H | [NH]c1ccc(CCC=O)cc1 + [H] | 90.2 |
| C-H | Nc1[c]cc(CCC=O)cc1 + [H] | 113.1 |
| C-H | Nc1c[c]c(CCC=O)cc1 + [H] | 112.1 |
| C-H | Nc1ccc([CH]CC=O)cc1 + [H] | 87.2 |
| C-H | Nc1ccc(C[CH]C=O)cc1 + [H] | 90.2 |
| C-H | Nc1ccc(CC[C]=O)cc1 + [H] | 88.9 |

## O=CC(Br)C[SiH3]

| bond | radicals formed | enthalpy of homolysis (kcal/mol) |
| --- | --- | --- |
| C-C | [CH]=O + [SiH3]C[CH]Br | 79.0 |
| C-Br | O=C[CH]C[SiH3] + [Br] | 56.7 |
| C-C | O=C[CH]Br + [CH2][SiH3] | 78.7 |
| C-Si | [CH2]C(Br)C=O + [SiH3] | 83.7 |
| C-H | O=[C]C(Br)C[SiH3] + [H] | 90.6 |
| C-H | O=C[C](Br)C[SiH3] + [H] | 84.4 |
| C-H | O=CC(Br)[CH][SiH3] + [H] | 96.1 |
| Si-H | O=CC(Br)C[SiH2] + [H] | 92.2 |